**Bond dissociation enthalpies of CC(C)CSCC(F)(F)F, computed (gas phase, 298.15 K, ±2 kJ/mol)**

bond  radicals formed                               bond dissociation enthalpy (kJ/mol)
C-S   CC(C)C[S] + [CH2]C(F)(F)F                     310.1
C-S   [CH2]C(C)C + FC(F)(F)C[S]                     313.5
C-C   isopropyl radical (C[CH]C) + [CH2]SCC(F)(F)F  342.6
C-C   methyl radical ([CH3]) + C[CH]CSCC(F)(F)F     362.6
C-C   [CH2]SCC(C)C + F[C](F)F                       380.8
C-H   CC(C)CS[CH]C(F)(F)F + hydrogen atom ([H])     390.8
C-H   CC(C)[CH]SCC(F)(F)F + hydrogen atom ([H])     393.5
C-H   C[C](C)CSCC(F)(F)F + hydrogen atom ([H])      397.0
C-H   [CH2]C(C)CSCC(F)(F)F + hydrogen atom ([H])    429.2
C-F   CC(C)CSC[C](F)F + fluorine atom ([F])         527.0